# Effects of one substituent, computed (gas phase, 298.15 K, ±0.5 kcal/mol)

## Bond dissociation enthalpy

substituent,molecule,product,bond dissociation enthalpy (kcal/mol)
H,CNC(=O)C(C)N,CNC(=O)C(C)[NH] + [H],100.4
aminomethyl,CC(N)C(=O)NCCN,CC([NH])C(=O)NCCN + [H],100.4
vinyl,C=CCNC(=O)C(C)N,C=CCNC(=O)C(C)[NH] + [H],100.5
dimethylamino,CC(N)C(=O)NCN(C)C,CC([NH])C(=O)NCN(C)C + [H],100.5
tert-butyl,CC(N)C(=O)NCC(C)(C)C,CC([NH])C(=O)NCC(C)(C)C + [H],100.5
ethynyl,C#CCNC(=O)C(C)N,C#CCNC(=O)C(C)[NH] + [H],100.7
fluoro,CC(N)C(=O)NCF,CC([NH])C(=O)NCF + [H],100.7
mercapto,CC(N)C(=O)NCS,CC([NH])C(=O)NCS + [H],100.8

## Deprotonation enthalpy

substituent,molecule,product,deprotonation enthalpy (kcal/mol)
methylsulfonyl,CS(=O)(=O)N(F)C(=O)O,CS(=O)(=O)N(F)C(=O)[O-],316.3
bromo,O=C(O)N(F)Br,O=C([O-])N(F)Br,319.5
ethynyl,C#CN(F)C(=O)O,C#CN(F)C(=O)[O-],321.8
2-hydroxyethyl,O=C(O)N(F)CCO,O=C([O-])N(F)CCO,322.9
2-furyl,O=C(O)N(F)c1ccco1,O=C([O-])N(F)c1ccco1,327.0
methoxycarbonyl,COC(=O)N(F)C(=O)O,COC(=O)N(F)C(=O)[O-],327.2
H,O=C(O)NF,O=C([O-])NF,330.5